Calculated reaction energies (isolated molecules, 298.15 K, ±2 kJ/mol)

| reaction | type | heat of reaction (kJ/mol) | ΔG (kJ/mol) |
| --- | --- | --- | --- |
| CSCC(C)C[N+](=O)[O-] + 3 hydrogen ([H][H]) → CSCC(C)CN + 2 water (O) | reduction of the nitro group with hydrogen | -426.1 | -410.9 |
| CSCC(C)C[N+](=O)[O-] + methane (C) → CCC[N+](=O)[O-] + CCSC | exchange of groups with methane | 19.9 | 9.2 |